Effects of one substituent (calculated, gas phase, 298.15 K, machine-learned potential, ±0.02 eV):

Bond dissociation enthalpy

substituent	molecule	product	bond dissociation enthalpy (eV)
ethynyl	C#CCCCCCC=C	C#C[CH]CCCCC=C + [H]	3.864
formyl	C=CCCCCCC=O	C=CCCCC[CH]C=O + [H]	3.927
amino	C=CCCCCCN	C=CCCCC[CH]N + [H]	3.997
methoxycarbonyl	C=CCCCCCC(=O)OC	C=CCCCC[CH]C(=O)OC + [H]	4.050
nitro	C=CCCCCC[N+](=O)[O-]	C=CCCCC[CH][N+](=O)[O-] + [H]	4.188
cyclopropyl	C=CCCCCCC1CC1	C=CCCCC[CH]C1CC1 + [H]	4.215
bromo	C=CCCCCCBr	C=CCCCC[CH]Br + [H]	4.275
ethyl	C=CCCCCCCC	C=CCCCC[CH]CC + [H]	4.289
benzyl	C=CCCCCCCc1ccccc1	C=CCCCC[CH]Cc1ccccc1 + [H]	4.293
isopropyl	C=CCCCCCC(C)C	C=CCCCC[CH]C(C)C + [H]	4.297
fluoro	C=CCCCCCF	C=CCCCC[CH]F + [H]	4.319
H	C=CCCCCC	[CH2]CCCCC=C + [H]	4.398

substituent	molecule	product	bond dissociation enthalpy (eV)
2-furyl	CCC(Cl)c1ccco1	[CH2]C + Cl[CH]c1ccco1	3.269
4-(trifluoromethyl)phenyl	CCC(Cl)c1ccc(C(F)(F)F)cc1	[CH2]C + FC(F)(F)c1ccc([CH]Cl)cc1	3.327
4-methoxyphenyl	CCC(Cl)c1ccc(OC)cc1	[CH2]C + COc1ccc([CH]Cl)cc1	3.329
dihydroxyboryl	CCC(Cl)B(O)O	[CH2]C + OB(O)[CH]Cl	3.532
methylthio	CCC(Cl)SC	[CH2]C + CS[CH]Cl	3.604
dimethylamino	CCC(Cl)N(C)C	[CH2]C + CN(C)[CH]Cl	3.772
nitro	CCC(Cl)[N+](=O)[O-]	[CH2]C + O=[N+]([O-])[CH]Cl	3.785
methyl	CCC(C)Cl	[CH2]C + C[CH]Cl	3.808
bromo	CCC(Cl)Br	[CH2]C + Cl[CH]Br	3.826
carboxymethyl	CCC(Cl)CC(=O)O	[CH2]C + O=C(O)C[CH]Cl	3.842
aminomethyl	CCC(Cl)CN	[CH2]C + NC[CH]Cl	3.842
fluoromethyl	CCC(Cl)CF	[CH2]C + FC[CH]Cl	3.859

Deprotonation enthalpy

substituent	molecule	product	deprotonation enthalpy (eV)
carboxy	O=C(O)C1CNC1=O	O=C(O)C1C[N-]C1=O	14.777
trifluoromethyl	O=C1NCC1C(F)(F)F	O=C1[N-]CC1C(F)(F)F	15.064
chloro	O=C1NCC1Cl	O=C1[N-]CC1Cl	15.104
formyl	O=CC1CNC1=O	O=CC1C[N-]C1=O	15.143
4-pyridyl	O=C1NCC1c1ccncc1	O=C1[N-]CC1c1ccncc1	15.148
acetoxy	CC(=O)OC1CNC1=O	CC(=O)OC1C[N-]C1=O	15.170
dihydroxyboryl	O=C1NCC1B(O)O	O=C1[N-]CC1B(O)O	15.261
ethynyl	C#CC1CNC1=O	C#CC1C[N-]C1=O	15.277
isopropenyl	C=C(C)C1CNC1=O	C=C(C)C1C[N-]C1=O	15.413
vinyl	C=CC1CNC1=O	C=CC1C[N-]C1=O	15.438
isopropyl	CC(C)C1CNC1=O	CC(C)C1C[N-]C1=O	15.538
H	O=C1CCN1	O=C1CC[N-]1	15.610